Conformers, computed (isolated molecules, atoms numbered as in the SMILES, hydrogens last, ±0.1 kcal/mol):

**CC(=O)O[C@@H](C[N+](=O)[O-])N=O**

| conformer | shape | relative energy (kcal/mol) |
| --- | --- | --- |
| 1 | C1-C2-O4-C5 177°; C2-O4-C5-C6 162°; O4-C5-C6-N7 -68°; C5-C6-N7-O8 143°; O4-C5-N10-O11 8° | 0.00 |
| 2 | C1-C2-O4-C5 171°; C2-O4-C5-C6 157°; O4-C5-C6-N7 52°; C5-C6-N7-O8 -134°; O4-C5-N10-O11 13° | 0.73 |
| 3 | C1-C2-O4-C5 -176°; C2-O4-C5-C6 -65°; O4-C5-C6-N7 -68°; C5-C6-N7-O8 127°; O4-C5-N10-O11 9° | 2.16 |
| 4 | C1-C2-O4-C5 179°; C2-O4-C5-C6 90°; O4-C5-C6-N7 48°; C5-C6-N7-O8 56°; O4-C5-N10-O11 13° | 2.72 |
| 5 | C1-C2-O4-C5 -171°; C2-O4-C5-C6 -58°; O4-C5-C6-N7 -140°; C5-C6-N7-O8 26°; O4-C5-N10-O11 4° | 2.77 |

**CC(=O)O[C@@H](Cc1ccc(C(F)(F)F)cc1)N=O**

| conformer | shape | relative energy (kcal/mol) |
| --- | --- | --- |
| 1 | C1-C2-O4-C5 175°; C2-O4-C5-C6 162°; O4-C5-C6-C7 -67°; C5-C6-C7-C8 93°; C9-C10-C11-F12 87° | 0.00 |
| 2 | C1-C2-O4-C5 176°; C2-O4-C5-C6 162°; O4-C5-C6-C7 -66°; C5-C6-C7-C8 -88°; C9-C10-C11-F12 110° | 0.02 |
| 3 | C1-C2-O4-C5 175°; C2-O4-C5-C6 162°; O4-C5-C6-C7 -66°; C5-C6-C7-C8 98°; C9-C10-C11-F12 -117° | 0.06 |
| 4 | C1-C2-O4-C5 173°; C2-O4-C5-C6 163°; O4-C5-C6-C7 -170°; C5-C6-C7-C8 81°; C9-C10-C11-F12 -32° | 1.26 |